Effects of one substituent, computed (gas phase, 298.15 K, machine-learned potential, ±2 kJ/mol)

Bond dissociation enthalpy

substituent,molecule,product,bond dissociation enthalpy (kJ/mol)
dimethylamino,CN(C)c1cccc(C(=O)NCC(=O)O)c1,CN(C)c1[c]ccc(C(=O)NCC(=O)O)c1 + [H],466
cyclopropyl,O=C(O)CNC(=O)c1cccc(C2CC2)c1,O=C(O)CNC(=O)c1cc[c]c(C2CC2)c1 + [H],470
acetamido,CC(=O)Nc1cccc(C(=O)NCC(=O)O)c1,CC(=O)Nc1[c]ccc(C(=O)NCC(=O)O)c1 + [H],471
mercapto,O=C(O)CNC(=O)c1cccc(S)c1,O=C(O)CNC(=O)c1cc[c]c(S)c1 + [H],475
methylthio,CSc1cccc(C(=O)NCC(=O)O)c1,CSc1[c]ccc(C(=O)NCC(=O)O)c1 + [H],475
methoxy,COc1cccc(C(=O)NCC(=O)O)c1,COc1[c]ccc(C(=O)NCC(=O)O)c1 + [H],475
ethynyl,C#Cc1cccc(C(=O)NCC(=O)O)c1,C#Cc1[c]ccc(C(=O)NCC(=O)O)c1 + [H],478
chloro,O=C(O)CNC(=O)c1cccc(Cl)c1,O=C(O)CNC(=O)c1cc[c]c(Cl)c1 + [H],480

Deprotonation enthalpy

substituent,molecule,product,deprotonation enthalpy (kJ/mol)
formyl,CC(=O)NCCCCCC=O,CC(=O)NCCCC[CH-]C=O,1446
acetyl,CC(=O)CCCCCNC(C)=O,CC(=O)[CH-]CCCCNC(C)=O,1461
carboxy,CC(=O)NCCCCCC(=O)O,CC(=O)NCCCC[CH-]C(=O)O,1482
methoxycarbonyl,COC(=O)CCCCCNC(C)=O,COC(=O)[CH-]CCCCNC(C)=O,1488
carbamoyl,CC(=O)NCCCCCC(N)=O,CC(=O)NCCCC[CH-]C(N)=O,1497
methylsulfonyl,CC(=O)NCCCCCS(C)(=O)=O,CC(=O)NCCCC[CH-]S(C)(=O)=O,1501
cyano,CC(=O)NCCCCCC#N,CC(=O)NCCCC[CH-]C#N,1555